**Bonds broken and formed, computed (gas phase, 298.15 K, bond dissociation enthalpies in kJ/mol, ±1.9 kJ/mol)**

NCC1COOO1 + C -> CN + CC1COOO1: ΔH 18.7 kJ/mol
  broken: N-C in NCC1COOO1 362.9, C-H in C 438.0
  formed: N-C in CN 352.4, C-H in CC1COOO1 429.8